Calculated positions (Å) and forces (eV/Å, ±0.009), distorted molecules. Atoms in the order of the SMILES, hydrogens last

# O=C(Cc1ccco1)NCF

Energy above the relaxed shape: 0.239 eV

{"atoms": ["O", "C", "C", "C", "C", "C", "C", "O", "N", "C", "F", "H", "H", "H", "H", "H", "H", "H", "H"],
 "positions": [[0.911, 2.636, 0.608], [0.354, 1.563, 0.522], [0.926, 0.313, 1.178], [0.737, -0.958, 0.437], [1.578, -1.752, -0.27], [0.789, -2.839, -0.771], [-0.471, -2.622, -0.333], [-0.528, -1.479, 0.411], [-0.828, 1.387, -0.151], [-1.555, 2.49, -0.655], [-2.546, 3.014, 0.385], [0.473, 0.238, 2.168], [1.988, 0.497, 1.316], [2.63, -1.584, -0.415], [1.119, -3.669, -1.369], [-1.397, -3.155, -0.444], [-1.268, 0.483, -0.114], [-0.864, 3.294, -0.886], [-2.137, 2.191, -1.521]],
 "forces": [[-0.075, -0.098, -0.034], [0.204, 0.121, 0.138], [0.013, 0.009, -0.03], [-0.003, 0.017, -0.002], [0.041, -0.011, -0.024], [-0.03, 0.017, 0.027], [-0.016, -0.008, -0.004], [-0.01, -0.008, -0.005], [-0.558, 0.474, -0.098], [-0.912, 0.234, 1.446], [1.908, -1.012, -2.042], [-0.018, 0.004, 0.018], [-0.004, 0.002, 0.003], [-0.011, -0.002, 0.003], [0.01, -0.011, -0.014], [0.015, 0.007, 0.005], [-0.025, 0.002, 0.013], [-0.25, 0.131, 0.3], [-0.28, 0.131, 0.3]]}

# CC(=O)[C@@](O)(C#N)CCN

Energy above the relaxed shape: 1.210 eV

{"atoms": ["C", "C", "O", "C", "O", "C", "N", "C", "C", "N", "H", "H", "H", "H", "H", "H", "H", "H", "H", "H"],
 "positions": [[0.869, -0.127, -1.969], [1.071, -0.685, -0.541], [1.298, -1.818, -0.379], [0.856, 0.312, 0.715], [1.166, -0.495, 1.796], [1.794, 1.387, 0.376], [2.545, 2.269, 0.211], [-0.509, 0.918, 0.89], [-1.591, -0.174, 0.931], [-1.708, -0.799, -0.341], [1.747, 0.339, -2.161], [0.494, -0.822, -2.685], [0.166, 0.787, -2.043], [1.496, -1.353, 1.587], [-0.781, 1.594, -0.013], [-0.535, 1.529, 1.767], [-2.539, 0.286, 1.322], [-1.319, -0.913, 1.701], [-2.206, -1.78, -0.193], [-2.381, -0.258, -0.963]],
 "forces": [[-3.059, 1.552, 1.986], [-3.235, 3.331, -2.112], [1.223, -2.878, 1.105], [0.997, -2.175, -1.723], [-0.247, 2.135, 1.93], [1.626, 1.457, 1.004], [-0.913, -1.042, -0.096], [-1.763, 0.044, -2.31], [-0.435, 1.117, 2.142], [-2.792, -2.547, -1.545], [3.055, 0.895, -1.413], [0.338, -0.752, -0.205], [0.698, -1.482, 0.679], [0.333, -0.775, -1.116], [0.71, -0.905, 1.418], [0.149, 0.328, 0.592], [0.666, -0.247, -0.407], [0.075, 0.155, -0.41], [1.369, 2.705, -0.6], [1.203, -0.916, 1.082]]}

# CO/C=C\C(=O)OCCN

Energy above the relaxed shape: 9.547 eV

{"atoms": ["C", "O", "C", "C", "C", "O", "O", "C", "C", "N", "H", "H", "H", "H", "H", "H", "H", "H", "H", "H", "H"],
 "positions": [[0.184, 2.137, -2.236], [0.319, 0.797, -1.693], [1.403, 0.229, -1.784], [1.86, -0.966, -1.294], [1.186, -1.637, -0.103], [1.387, -2.559, 0.678], [0.006, -1.046, 0.307], [-0.646, -1.136, 1.72], [-1.792, -0.504, 1.983], [-1.5, 1.094, 2.018], [-0.526, 2.698, -1.887], [1.161, 2.713, -2.393], [0.12, 1.471, -3.427], [2.038, 0.342, -2.746], [2.614, -1.542, -1.473], [-0.826, -2.529, 1.583], [0.012, -1.252, 2.307], [-2.513, -0.625, 1.047], [-2.347, -0.857, 2.712], [-1.055, 1.151, 1.339], [-0.959, 1.273, 2.898]],
 "forces": [[6.436, -5.878, -7.611], [-4.391, 3.345, 3.627], [6.729, -4.771, -3.716], [-6.599, 1.965, 4.666], [-3.314, -0.051, 3.962], [3.223, -0.714, -2.004], [-2.108, 4.19, -0.536], [-1.646, -9.265, -11.088], [-3.632, 7.265, -6.147], [-9.959, -3.98, 15.667], [-4.408, 2.33, 1.953], [-1.189, -1.035, 0.932], [-0.798, 3.672, 2.285], [-0.811, 1.205, 1.171], [4.939, -2.223, -2.264], [-0.213, 3.563, 0.787], [9.165, -0.433, 8.048], [1.371, 0.416, 1.738], [-2.103, -1.337, 4.05], [9.798, 1.879, -14.006], [-0.491, -0.147, -1.513]]}

# COCC(=O)OCCCl

Energy above the relaxed shape: 0.281 eV

{"atoms": ["C", "O", "C", "C", "O", "O", "C", "C", "Cl", "H", "H", "H", "H", "H", "H", "H", "H", "H"],
 "positions": [[0.322, -2.951, -0.225], [-0.835, -2.4, -0.828], [-1.261, -1.231, -0.207], [-0.395, -0.027, -0.531], [0.582, -0.025, -1.23], [-0.89, 1.062, 0.085], [-0.174, 2.278, -0.143], [1.019, 2.448, 0.703], [0.719, 2.366, 2.429], [0.138, -3.166, 0.831], [0.535, -3.878, -0.748], [1.175, -2.279, -0.319], [-2.27, -1.015, -0.557], [-1.302, -1.33, 0.883], [-0.868, 3.07, 0.124], [0.093, 2.349, -1.197], [1.604, 3.292, 0.462], [1.741, 1.523, 0.488]],
 "forces": [[-0.005, 0.005, -0.004], [-0.01, -0.013, -0.01], [0.015, 0.023, -0.011], [0.052, -0.043, -0.018], [-0.031, 0.0, 0.006], [0.154, 0.04, 0.105], [-1.101, 0.666, -0.257], [2.675, -4.027, -0.326], [-0.309, 0.268, 0.434], [0.003, -0.001, 0.007], [0.0, -0.002, 0.001], [0.005, 0.001, 0.002], [-0.001, 0.002, 0.002], [0.001, 0.003, 0.011], [-0.318, -0.044, -0.242], [0.08, 0.007, 0.074], [0.23, 1.182, -0.171], [-1.441, 1.935, 0.399]]}

# Oc1ccc(-c2cccs2)o1

Energy above the relaxed shape: 0.622 eV

{"atoms": ["O", "C", "C", "C", "C", "C", "C", "C", "C", "S", "O", "H", "H", "H", "H", "H", "H"],
 "positions": [[0.204, 0.632, 3.718], [-0.434, 0.403, 2.564], [-1.749, 0.283, 2.277], [-1.8, 0.043, 0.863], [-0.392, 0.036, 0.365], [0.092, -0.147, -0.882], [1.424, -0.102, -1.202], [1.662, -0.329, -2.584], [0.512, -0.541, -3.286], [-0.87, -0.468, -2.274], [0.341, 0.261, 1.467], [1.148, 0.662, 3.542], [-2.564, 0.357, 2.973], [-2.679, -0.104, 0.261], [2.195, 0.086, -0.471], [2.642, -0.334, -3.035], [0.398, -0.736, -4.339]],
 "forces": [[0.021, -0.009, -0.057], [0.066, -0.047, -0.345], [0.022, -0.141, -0.84], [3.178, 0.005, -1.009], [-7.589, 0.347, 4.62], [2.024, -0.286, -2.437], [0.391, -0.079, -0.558], [0.082, 0.011, 0.023], [0.101, 0.004, -0.016], [-0.204, -0.002, 0.082], [1.882, 0.203, 0.594], [0.035, 0.001, 0.003], [0.008, -0.005, -0.021], [0.008, -0.009, -0.05], [-0.008, 0.002, 0.005], [0.0, -0.002, -0.015], [-0.018, 0.005, 0.019]]}

# O[C@@H](CF)C[SiH3]

Energy above the relaxed shape: 1.993 eV

{"atoms": ["O", "C", "C", "F", "C", "Si", "H", "H", "H", "H", "H", "H", "H", "H", "H"],
 "positions": [[-0.907, -0.929, -0.848], [0.275, -0.341, -0.407], [1.048, 0.138, -1.683], [1.196, -0.964, -2.413], [-0.046, 0.765, 0.489], [-1.031, 0.13, 1.994], [-0.786, -1.721, -1.393], [1.011, -1.08, -0.033], [0.354, 0.767, -2.218], [2.044, 0.531, -1.617], [0.975, 1.018, 0.881], [-0.372, 1.497, 0.018], [-2.228, 0.176, 1.659], [-0.478, -1.104, 2.588], [-0.785, 1.178, 3.123]],
 "forces": [[-1.103, -0.711, -0.098], [2.402, -0.717, -2.429], [-1.659, 0.601, 1.192], [0.356, -2.525, -1.844], [4.59, -6.474, 6.104], [7.219, 1.832, 2.38], [0.405, 0.549, 0.296], [-0.73, 0.054, 0.653], [0.024, 0.745, -0.244], [0.277, 0.773, 0.823], [-0.835, 0.313, -0.039], [-3.399, 6.711, -4.018], [-7.065, -0.251, -1.584], [-0.161, -0.168, -0.4], [-0.32, -0.733, -0.794]]}

# NCCC(=O)/C=C(/O)c1ccc(F)cc1

Energy above the relaxed shape: 0.666 eV

{"atoms": ["N", "C", "C", "C", "O", "C", "C", "O", "C", "C", "C", "C", "F", "C", "C", "H", "H", "H", "H", "H", "H", "H", "H", "H", "H", "H", "H"],
 "positions": [[2.59, 0.741, -2.94], [1.556, -0.066, -3.455], [1.246, -1.167, -2.436], [0.592, -0.646, -1.17], [0.32, 0.473, -1.035], [0.318, -1.641, -0.137], [-0.245, -1.462, 1.081], [-0.238, -2.553, 1.899], [-0.808, -0.201, 1.61], [-1.804, 0.476, 0.899], [-2.356, 1.612, 1.436], [-1.93, 2.069, 2.66], [-2.457, 3.149, 3.184], [-0.989, 1.392, 3.4], [-0.443, 0.213, 2.872], [2.914, 1.349, -3.608], [2.215, 1.314, -2.157], [0.646, 0.464, -3.632], [1.892, -0.566, -4.346], [0.543, -1.905, -2.883], [2.14, -1.741, -2.138], [0.642, -2.734, -0.354], [-0.818, -2.28, 2.7], [-2.108, 0.116, -0.058], [-3.152, 2.161, 0.928], [-0.632, 1.783, 4.375], [0.397, -0.273, 3.407]],
 "forces": [[0.023, 0.212, 3.019], [-0.476, -1.754, 0.921], [-0.336, -0.773, -0.341], [1.043, -4.598, -0.554], [-1.19, 5.627, 0.378], [0.421, -2.848, 0.03], [0.661, -0.022, -0.955], [-1.791, 1.227, 2.248], [-0.355, -1.027, -0.359], [0.506, -0.071, 0.402], [-1.001, 0.592, -0.653], [0.6, -0.927, 0.429], [-0.622, 1.173, 0.272], [0.902, -0.303, 0.837], [0.895, 0.744, 0.832], [0.974, 1.717, -1.743], [0.469, -0.631, -0.86], [-0.799, 0.385, -0.441], [0.064, -0.012, -0.549], [0.317, 0.315, 0.281], [-0.171, 0.304, -0.265], [-0.531, 1.992, 0.377], [1.451, -0.913, -1.836], [-0.146, -0.14, -0.385], [0.336, -0.197, 0.095], [-0.46, -0.265, -0.827], [-0.784, 0.193, -0.351]]}

# NC/C=C/C=C\c1ccco1

Energy above the relaxed shape: 1.196 eV

{"atoms": ["N", "C", "C", "C", "C", "C", "C", "C", "C", "C", "O", "H", "H", "H", "H", "H", "H", "H", "H", "H", "H", "H"],
 "positions": [[2.105, 1.528, -2.382], [0.799, 1.458, -3.013], [-0.369, 0.811, -2.412], [-0.39, 0.305, -1.167], [-1.63, -0.326, -0.546], [-1.672, -0.867, 0.629], [-0.746, -0.826, 1.773], [-0.891, -1.421, 2.994], [0.361, -1.25, 3.68], [1.089, -0.608, 2.772], [0.489, -0.443, 1.589], [1.895, 2.041, -1.449], [2.401, 0.631, -1.97], [1.042, 0.823, -3.937], [0.532, 2.42, -3.315], [-1.268, 0.747, -3.031], [0.541, 0.396, -0.575], [-2.404, -0.4, -1.228], [-2.673, -1.244, 0.873], [-1.773, -1.851, 3.337], [0.58, -1.512, 4.65], [2.218, -0.307, 2.802]],
 "forces": [[-0.665, 1.04, 3.84], [1.643, -2.88, -2.376], [-0.816, -0.644, 1.374], [-0.61, -0.136, 0.729], [4.328, 1.872, -2.629], [-1.5, -0.591, 3.422], [-2.764, -2.168, -1.318], [0.656, 0.828, -0.103], [-2.088, 0.234, -1.76], [5.551, 0.833, 0.184], [1.551, 1.46, -0.041], [0.832, -0.577, -1.821], [-0.342, 0.128, -0.78], [-0.67, 1.13, 0.617], [-0.282, 1.597, -0.75], [0.244, 0.101, 0.082], [-0.841, -0.219, -0.234], [-1.684, -0.208, -0.952], [0.536, -0.217, 0.335], [-1.196, -0.617, 0.561], [0.625, -0.453, 1.735], [-2.513, -0.513, -0.112]]}